Reaction enthalpies from bond strengths, calculated (isolated molecules, 298.15 K, bond dissociation enthalpies in kcal/mol, from a machine-learned potential, ±0.5 kcal/mol)

COC(=O)CC=[N+]=[N-] + water, O -> methyl hydroperoxide, COO + [N-]=[N+]=CCC=O; broken O-C in COC(=O)CC=[N+]=[N-] 99.6, O-H in water, O 118.6; formed O-O in methyl hydroperoxide, COO 44.1, C-H in [N-]=[N+]=CCC=O 88.9; ΔH 218.2 - 133.0 = 85.2 kcal/mol